## Bonds broken and formed, calculated (gas phase, 298.15 K, bond dissociation enthalpies in kcal/mol, ±0.4 kcal/mol)

CO[SiH2]C=O + ammonia (N) → CO[SiH2]C(N)=O + hydrogen ([H][H])
Broken: C-H in CO[SiH2]C=O 78.5, N-H in ammonia (N) 107.2
Formed: C-N in CO[SiH2]C(N)=O 92.3, H-H in hydrogen ([H][H]) 104.1
ΔH = 185.7 - 196.4 = -10.7 kcal/mol

CSCCC(C)CO + water (O) → methanol (CO) + CSCCCCO
Broken: C-C in CSCCC(C)CO 88.8, O-H in water (O) 118.6
Formed: C-O in methanol (CO) 91.8, C-H in CSCCCCO 98.2
ΔH = 207.4 - 190.0 = 17.4 kcal/mol